Heats of reaction (computed, gas phase, 298.15 K, from a machine-learned potential, ±0.03 eV)

| reaction | ΔH (eV) |
| --- | --- |
| NCSCBr + Cl (hydrogen chloride) = NCSCCl + Br (hydrogen bromide) | 0.105 |
| NCSCBr + OO (hydrogen peroxide) = NCS(=O)CBr + O (water) | -2.178 |
| NCSCBr + ClCl (chlorine) = NC(Cl)SCBr + Cl (hydrogen chloride) | -1.361 |
| NCSCBr + N (ammonia) = NCSCN + Br (hydrogen bromide) | 0.133 |
| C=Cc1nc(F)c[nH]1 + O (water) = OCCc1nc(F)c[nH]1 | -0.403 |
| C=Cc1nc(F)c[nH]1 + ClCl (chlorine) = C=Cc1nc(F)c(Cl)[nH]1 + Cl (hydrogen chloride) | -1.055 |
| C=Cc1nc(F)c[nH]1 + BrBr (bromine) = Fc1c[nH]c(C(Br)CBr)n1 | -1.069 |
| C=Cc1nc(F)c[nH]1 + C=CC=C (1,3-butadiene) = Fc1c[nH]c(C2CC=CCC2)n1 | -1.634 |
| OCc1cnccn1 + ClCl (chlorine) = OCc1cnc(Cl)cn1 + Cl (hydrogen chloride) | -1.269 |
| OCc1cnccn1 + O[N+](=O)[O-] (nitric acid) = O=[N+]([O-])c1cnc(CO)cn1 + O (water) | -1.121 |
| OCc1cnccn1 + ClCl (chlorine) = OC(Cl)c1cnccn1 + Cl (hydrogen chloride) | -1.422 |
| OCc1cnccn1 + ClCl (chlorine) = OCc1cncc(Cl)n1 + Cl (hydrogen chloride) | -1.278 |
| COCNC(=O)C(N)N + ClCl (chlorine) = COCNC(=O)C(N)(N)Cl + Cl (hydrogen chloride) | -1.445 |
| COCNC(=O)C(N)N + C (methane) = CC(N)N + COCNC=O | 0.534 |
| COCNC(=O)C(N)N + O (water) = COCN + NC(N)C(=O)O | 0.310 |
| COCNC(=O)C(N)N + ClCl (chlorine) = NC(N)C(=O)NCOCCl + Cl (hydrogen chloride) | -1.373 |
| c1nn[nH]c1C1CO1 + O (water) = OCC(O)c1cnn[nH]1 | -1.039 |
| c1nn[nH]c1C1CO1 + O[N+](=O)[O-] (nitric acid) = O=[N+]([O-])c1nn[nH]c1C1CO1 + O (water) | -1.104 |
| c1nn[nH]c1C1CO1 + ClCl (chlorine) = Clc1nn[nH]c1C1CO1 + Cl (hydrogen chloride) | -1.143 |
| c1nn[nH]c1C1CO1 + ClCl (chlorine) = ClC1OC1c1cnn[nH]1 + Cl (hydrogen chloride) | -1.286 |
| C=C=CCC(F)F + ClCl (chlorine) = C=C=CCC(F)(F)Cl + Cl (hydrogen chloride) | -1.298 |
| C=C=CCC(F)F + BrBr (bromine) = C=C(Br)C(Br)CC(F)F | -1.628 |
| C=C=CCC(F)F + Br (hydrogen bromide) = C=CC(Br)CC(F)F | -1.176 |
| C=C=CCC(F)F + [H][H] (hydrogen) = C=CCCC(F)F | -1.707 |